Relaxed molecules, calculated positions (Å). Atoms in the order of the SMILES, hydrogens last

atom x y z
C1 -1.668 -1.115 -0.379
S2 -0.235 -1.258 0.709
C3 0.264 0.460 0.940
C4 1.258 0.970 -0.094
O5 2.262 0.085 -0.364
Br6 0.281 1.486 -1.761
H7 -2.131 -2.099 -0.384
H8 -1.386 -0.831 -1.387
H9 -2.372 -0.394 0.031
H10 -0.609 1.105 1.002
H11 0.778 0.473 1.904
H12 1.702 1.911 0.213
H13 1.854 -0.793 -0.427

Bonds of each atom but hydrogen, with their lengths:
C1: S2 1.805, H7 1.087, H8 1.085, H9 1.088
S2: C1 1.805, C3 1.804
C3: S2 1.804, C4 1.522, H10 1.087, H11 1.093
C4: C3 1.522, O5 1.365, Br6 2.000, H12 1.085
O5: C4 1.365, H13 0.970
Br6: C4 2.000

C4 [C@@H]: H12, O5, Br6 clockwise seen from C3

SMILES: CSC[C@@H](O)Br

atom x y z
C1 0.773 1.689 1.823
C2 -0.161 0.896 1.302
C3 -0.414 0.758 -0.174
N4 -0.713 -0.604 -0.555
C5 0.338 -1.516 -0.664
C6 1.587 -1.380 -0.206
C7 2.610 -2.466 -0.333
C8 -1.597 1.639 -0.521
C9 -2.976 1.190 -0.357
O10 -2.371 1.264 -1.661
H11 0.887 1.801 2.891
H12 1.456 2.240 1.188
H13 -0.834 0.336 1.941
H14 0.463 1.137 -0.719
H15 -1.315 -0.616 -1.367
H16 0.048 -2.437 -1.157
H17 1.883 -0.474 0.306
H18 2.944 -2.819 0.644
H19 3.495 -2.118 -0.866
H20 2.206 -3.321 -0.876
H21 -1.393 2.701 -0.451
H22 -3.161 0.184 -0.004
H23 -3.757 1.918 -0.183

Bonds of each atom but hydrogen, with their lengths:
C1: C2 1.331, H11 1.080, H12 1.083
C2: C1 1.331, C3 1.504, H13 1.084
C3: C2 1.504, N4 1.446, C8 1.515, H14 1.100
N4: C3 1.446, C5 1.396, H15 1.011
C5: N4 1.396, C6 1.337, H16 1.084
C6: C5 1.337, C7 1.497, H17 1.082
C7: C6 1.497, H18 1.091, H19 1.090, H20 1.090
C8: C3 1.515, C9 1.459, O10 1.428, H21 1.084
C9: C8 1.459, O10 1.439, H22 1.082, H23 1.082
O10: C8 1.428, C9 1.439

Double bonds: C1=C2, C5=C6

C3 [C@@H]: H14, N4, C8 clockwise seen from C2
C5=C6 E: N4 and C7 on opposite sides

SMILES: C=C[C@@H](N/C=C/C)[C@@H]1CO1